## Enthalpies of isomers, computed (isolated molecules, 298.15 K)

### C8H7F4NOS (±0.011 eV)

isomer: relative enthalpy (eV)
F[C@@H]1[C@H](SCc2cnco2)[C@@H]1C(F)(F)F: 0.229
F[C@@H]1[C@@H](SCc2cnco2)[C@H]1C(F)(F)F: 0.068
F[C@@H]1[C@@H](SCc2cnco2)[C@@H]1C(F)(F)F: 0.027
F[C@@H]1[C@H](SCc2cnco2)[C@H]1C(F)(F)F: 0.000

### C9H16N6O2S (±0.03 eV)

CNC[C@@H](C)[C@@H]1S[C@]1(CCO)/N=N/c1nnno1: 1.787
C[C@@]1(C(N)=O)CNC[C@](NN)(Sc2cnon2)C1: 0.000

### C11H19N3O4 (±0.012 eV)

CC(C)O[C@@H]1[C@H](N)[C@@H](O)c2oc(NO)nc2[C@@H]1C: 0.132
CC(C)O[C@@H]1[C@@H](N)[C@H](O)c2oc(NO)nc2[C@@H]1C: 0.073
CC(C)O[C@@H]1[C@H](N)[C@@H](O)c2oc(NO)nc2[C@H]1C: 0.063
CC(C)O[C@@H]1[C@@H](N)[C@@H](O)c2oc(NO)nc2[C@@H]1C: 0.000

### C12H16OS (±0.01 eV)

C=C[C@@H](CO)C[C@@H](C=C)c1cccs1: 0.046
C=C[C@@H](CO)C[C@H](C=C)c1cccs1: 0.000

### C13H16BrNOS4 (±0.013 eV)

N[C@@]1(Br)C[C@@H]2CS[C@H]2C[C@@H]1OCc1scc2c1SCS2: 0.373
N[C@@]1(Br)C[C@@H]2CS[C@H]2C[C@H]1OCc1scc2c1SCS2: 0.282
N[C@@]1(Br)C[C@@H]2CS[C@@H]2C[C@@H]1OCc1scc2c1SCS2: 0.206
N[C@@]1(Br)C[C@@H]2CS[C@@H]2C[C@H]1OCc1scc2c1SCS2: 0.000

### C7H9F3O4 (±0.01 eV)

O=C(/C=C\CCO)OCOC(F)(F)F: 0.025
O=C(/C=C/CCO)OCOC(F)(F)F: 0.000